Weakest bonds of unstable molecules, computed (isolated molecules, 298.15 K, ±2 kJ/mol)

molecule	weakest bond	bond dissociation enthalpy (kJ/mol)
CN(Cc1ccc(F)cc1)[N+](=O)[O-]	N-N	199.4
CC(CC#N)C(=O)OO	O-O	193.9
O=C(CCCc1ccccc1)OO	O-O	193.0
NC(=O)C1CN([N+](=O)[O-])CCO1	N-N	197.1
CC(OO)B(O)O	O-O	159.3